## Geometry, computed (gas phase, Å, at the energy minimum)

### CS(=O)(=O)/C=C\C=C\[C@@H]1CO1, C7H10O3S

21
C7H10O3S
S -1.0565 2.5903 -0.5341
H -1.6989 2.0961 1.7078
C 0.5450 -0.1851 0.3340
C -0.3628 0.5382 1.2028
C -2.5605 2.0958 -1.3183
C 2.1307 -3.5627 0.0709
H -2.6349 2.6951 -2.2234
H -2.5035 1.0385 -1.5608
H -0.4885 0.1136 2.1940
O -1.1926 3.9655 -0.1573
H -3.3947 2.3080 -0.6556
C 2.0452 -2.1061 -0.0825
C -1.0627 1.6568 0.9517
H 2.4356 -4.1634 -0.7760
H 2.3113 -1.6779 -1.0417
O 3.1410 -2.7198 0.6132
O 0.0269 2.1782 -1.3788
H 0.7453 0.2090 -0.6515
C 1.1297 -1.3181 0.7519
H 0.9453 -1.7005 1.7507
H 1.4998 -4.0513 0.8032

Rotational constants (GHz): 2.905, 0.343, 0.336

### CS(=O)(=O)/C=C/C=C/CC#N, C7H9NO2S

20
C7H9NO2S
C 0.7415 0.2939 -0.9355
O -2.6772 0.7225 1.6764
H -1.3240 0.6628 -0.3228
H 1.3299 -0.0814 -4.0955
S -1.5477 0.2508 2.4231
H 1.7651 1.5682 -3.7122
H -1.0024 -1.8199 3.4082
C -0.3436 0.3571 0.0253
C 1.6330 0.5753 -3.2783
H 1.7165 -0.0210 -0.5814
C -0.1951 0.0724 1.3235
C 2.9247 0.1156 -2.7722
H -2.1770 -1.9906 2.0593
C -1.8850 -1.4074 2.9274
H -2.7049 -1.3410 3.6394
N 3.9320 -0.2536 -2.3430
C 0.5649 0.6120 -2.2227
H 0.7445 -0.2165 1.7758
O -1.0833 0.9701 3.5718
H -0.4119 0.9308 -2.5665

Rotational constants (GHz): 2.642, 0.328, 0.312

### CS(=O)(=O)/C=C/C=C\CC#N, C7H9NO2S

20
C7H9NO2S
C -1.4723 -2.7110 1.7965
S -1.0541 -1.0445 2.2001
H 0.7112 0.2044 0.4797
N 3.5066 0.8410 -3.4226
C 2.0327 1.7318 -1.4467
H -0.7818 -3.0801 1.0442
H 2.2247 1.1261 -0.5648
O 0.3452 -1.0011 2.5092
H 2.3596 2.7480 -1.2188
O -2.0230 -0.5653 3.1402
C -1.3097 -0.1830 0.6941
H 0.3405 2.2929 -2.7308
C 0.5794 1.7408 -1.8311
C -0.4174 1.1470 -1.1601
C -0.2708 0.3618 0.0514
H -1.4234 1.2567 -1.5456
H -1.3715 -3.2754 2.7211
H -2.3404 -0.0778 0.3813
C 2.8652 1.2323 -2.5446
H -2.5006 -2.7444 1.4473

Rotational constants (GHz): 2.368, 0.348, 0.333

### CS(=O)(=O)/C=C/C=C/CCO, C7H12O3S

23
C7H12O3S
C 0.3458 0.6331 0.2305
O 0.0979 -4.2257 -0.4047
H 0.7635 -2.5034 -3.3773
C 0.8702 -3.3594 -2.7180
H 0.4857 -4.2602 -3.1917
H -1.1019 -0.5332 -0.9113
H 1.9036 -3.5063 -2.4162
H -1.3688 1.7607 -0.1666
H -0.7154 1.2798 2.8240
O -1.4503 -2.7832 -1.7155
C 0.5782 -1.6982 -0.5250
S -0.1243 -3.1126 -1.2799
H 1.3270 0.6031 0.6921
C 0.0252 2.9885 1.0305
C -0.1207 -0.5596 -0.4497
H -0.4934 4.0775 2.8163
H 1.0853 2.9432 1.2804
C -0.7764 3.1521 2.3202
H -0.1415 3.8676 0.4041
O -0.5106 2.1176 3.2468
H 1.5527 -1.8424 -0.0771
C -0.3864 1.7549 0.2980
H -1.8454 3.2062 2.0902

Rotational constants (GHz): 2.632, 0.303, 0.294

### CS(=O)(=O)/C=C\C=C/CCO, C7H12O3S

23
C7H12O3S
C -0.9203 -0.3804 0.3205
C -1.1612 0.5689 -3.0712
O -2.2425 2.0006 -1.2072
H -0.1823 0.8070 -2.6635
C 1.3197 -0.2641 2.3973
S -2.3670 0.6937 -1.7850
O -3.6231 0.2563 -2.3159
H 1.3993 1.7857 1.6063
H 0.5315 -0.9947 2.5711
H 1.9104 -0.9329 -0.0463
H 3.3529 -0.2780 1.6603
C 0.8571 0.8512 1.5134
H -1.1847 -0.4344 -3.4864
H -0.7285 -1.2511 0.9349
C 2.5248 -0.9815 1.7898
H -1.4497 1.3007 -3.8228
O 2.2041 -1.6137 0.5647
H -2.3939 -1.4615 -0.7533
H 2.8578 -1.7741 2.4558
H -0.3385 1.6899 0.0125
C -0.1175 0.8011 0.5855
C -1.8599 -0.5302 -0.6282
H 1.6115 0.1413 3.3676

Rotational constants (GHz): 2.244, 0.415, 0.395

### CS(=O)(=O)/C=C\C=C\CCO, C7H12O3S

23
C7H12O3S
H -3.4785 -2.0243 0.2870
O -2.6594 0.2863 -1.1132
H 1.2542 -0.2115 2.0258
C 0.3060 -0.5093 -1.6048
H 1.2718 -0.7213 -2.0527
O -3.2164 -1.6873 -2.5193
H 3.1917 1.1461 1.9443
C 2.1781 1.4828 2.1857
H 2.2515 2.2324 2.9701
H -1.7725 -1.6591 0.6725
H -2.1852 -3.0905 -0.3314
S -2.4000 -1.0640 -1.5211
C 0.3064 0.4976 -0.5593
C -2.4515 -2.0707 -0.0694
H -0.6210 -1.9558 -2.8492
C 1.5233 2.0878 0.9463
H 0.5241 2.4364 1.2070
O 1.4135 0.4230 2.7291
C 1.4444 1.0865 -0.1582
C -0.7366 -1.2154 -2.0706
H 2.1146 2.9497 0.6287
H 2.3804 0.7949 -0.6282
H -0.6388 0.7858 -0.1191

Rotational constants (GHz): 2.080, 0.400, 0.377